Electron affinities of radicals, calculated (gas phase, 298.15 K, ±0.6 kcal/mol)

radical: anion | electron affinity (kcal/mol)
COC(=O)C1CCC[C](C#N)N1: COC(=O)C1CCC[C-](C#N)N1 | 25.6
[CH2]C(=O)NCOC(=O)NCC(C)C: [CH2-]C(=O)NCOC(=O)NCC(C)C | 42.6
COC(=O)C1CCCC(C#N)[N]1: COC(=O)C1CCCC(C#N)[N-]1 | 43.8
CC(=O)[N]COC(=O)NCC(C)C: CC(=O)[N-]COC(=O)NCC(C)C | 68.2
CC(=O)NCOC(=O)[N]CC(C)C: CC(=O)NCOC(=O)[N-]CC(C)C | 70.9